**Conformers, computed (isolated molecules, atoms numbered as in the SMILES, hydrogens last, machine-learned potential, ±0.4 kJ/mol)**

**NCC(=O)C[C@H](O)c1ccc(N)cc1**

| conformer | shape | relative energy (kJ/mol) |
| --- | --- | --- |
| 1 | H15-N1-C2-C3 66°; N1-C2-C3-O4 3°; C2-C3-C5-C6 113°; C3-C5-C6-O7 66°; C5-C6-O7-H22 -36°; hydrogen bond O7-H···O4 2.00 Å | 0.0 |
| 2 | H15-N1-C2-C3 -52°; N1-C2-C3-O4 3°; C2-C3-C5-C6 112°; C3-C5-C6-O7 66°; C5-C6-O7-H22 -36°; hydrogen bond O7-H···O4 2.01 Å | 0.2 |
| 3 | H15-N1-C2-C3 -53°; N1-C2-C3-O4 3°; C2-C3-C5-C6 -166°; C3-C5-C6-O7 -62°; C5-C6-O7-H22 59°; hydrogen bond O7-H···O4 2.04 Å | 0.3 |
| 4 | H15-N1-C2-C3 -31°; N1-C2-C3-O4 18°; C2-C3-C5-C6 -162°; C3-C5-C6-O7 -63°; C5-C6-O7-H22 58°; hydrogen bond O7-H···O4 2.04 Å | 3.1 |
| 5 | H15-N1-C2-C3 66°; N1-C2-C3-O4 7°; C2-C3-C5-C6 -147°; C3-C5-C6-O7 -172°; C5-C6-O7-H22 -175° | 5.0 |

**O=CCN(C=O)C[N+](=O)[O-]**

| conformer | shape | relative energy (kJ/mol) |
| --- | --- | --- |
| 1 | O1-C2-C3-N4 2°; C2-C3-N4-C5 119°; C3-N4-C5-O6 -3°; C3-N4-C7-N8 -77°; N4-C7-N8-O9 176° | 0.0 |
| 2 | O1-C2-C3-N4 1°; C2-C3-N4-C5 125°; C3-N4-C5-O6 172°; C3-N4-C7-N8 -79°; N4-C7-N8-O9 5° | 2.5 |
| 3 | O1-C2-C3-N4 149°; C2-C3-N4-C5 123°; C3-N4-C5-O6 171°; C3-N4-C7-N8 -78°; N4-C7-N8-O9 -2° | 9.9 |
| 4 | O1-C2-C3-N4 -8°; C2-C3-N4-C5 -126°; C3-N4-C5-O6 -1°; C3-N4-C7-N8 -99°; N4-C7-N8-O9 -26° | 10.3 |
| 5 | O1-C2-C3-N4 -138°; C2-C3-N4-C5 -91°; C3-N4-C5-O6 174°; C3-N4-C7-N8 -85°; N4-C7-N8-O9 5° | 10.5 |

16
O=CCN(C=O)C[N+](=O)[O-] conformer 1, 0.0 kJ/mol
O 0.63 2.00 1.47
C 0.62 2.11 0.27
C 0.05 1.08 -0.67
N -0.53 -0.05 0.01
C -1.87 -0.31 -0.17
O -2.62 0.37 -0.81
C 0.28 -0.93 0.74
N 1.06 -1.89 -0.15
O 1.84 -2.62 0.44
O 0.87 -1.86 -1.36
H 1.05 3.00 -0.22
H 0.84 0.76 -1.36
H -0.73 1.55 -1.27
H -2.19 -1.22 0.36
H -0.31 -1.58 1.38
H 1.03 -0.42 1.33

16
O=CCN(C=O)C[N+](=O)[O-] conformer 2, 2.5 kJ/mol
O -0.53 -2.31 -1.09
C 0.58 -1.84 -1.16
C 1.05 -0.65 -0.36
N 0.05 -0.11 0.52
C 0.30 0.03 1.87
O -0.44 0.60 2.64
C -1.12 0.49 -0.00
N -0.86 1.92 -0.48
O 0.29 2.34 -0.45
O -1.84 2.51 -0.88
H 1.34 -2.26 -1.84
H 1.40 0.12 -1.06
H 1.92 -0.95 0.22
H 1.24 -0.44 2.17
H -1.50 -0.04 -0.87
H -1.88 0.59 0.77

16
O=CCN(C=O)C[N+](=O)[O-] conformer 3, 9.9 kJ/mol
O 0.82 0.34 -3.12
C 0.56 -0.34 -2.17
C 1.03 -0.01 -0.76
N 0.09 -0.46 0.24
C 0.47 -1.32 1.24
O -0.24 -1.61 2.18
C -1.14 0.22 0.39
N -0.98 1.52 1.17
O 0.13 1.81 1.59
O -1.99 2.18 1.29
H -0.04 -1.27 -2.26
H 1.98 -0.54 -0.60
H 1.23 1.05 -0.68
H 1.47 -1.74 1.09
H -1.84 -0.37 0.97
H -1.57 0.52 -0.56

16
O=CCN(C=O)C[N+](=O)[O-] conformer 4, 10.3 kJ/mol
O -0.33 2.04 0.71
C -1.36 1.42 0.59
C -1.43 -0.04 0.21
N -0.18 -0.63 -0.20
C -0.11 -1.25 -1.42
O -1.04 -1.36 -2.18
C 0.99 -0.50 0.58
N 1.94 0.59 0.10
O 1.89 0.91 -1.07
O 2.72 1.01 0.94
H -2.34 1.88 0.81
H -1.87 -0.58 1.05
H -2.12 -0.15 -0.63
H 0.88 -1.67 -1.63
H 1.61 -1.40 0.52
H 0.77 -0.27 1.61